## Computed isomers (isolated molecules, 298.15 K)

### C10H8N2O (±2 kJ/mol)

isomer: relative enthalpy (kJ/mol)
O/N=C/c1ccc2cnccc2c1: 149.5
c1ccc(Oc2ncccn2)cc1: 50.9
Oc1cc(-c2ccncc2)ccn1: 0.0
N#Cc1cc2ccc(CN)cc2o1: 84.0

### C8H16ClNO (±0.9 kJ/mol)

CO/C(CCl)=N\CC(C)(C)C: 14.6
CO/C(CCl)=N/CC(C)(C)C: 0.0

### C6H11ClO4S (±2 kJ/mol)

CS(=O)(=O)CC[C@H](Cl)CC(=O)O: 0.0
COC(=O)[C@H](Cl)CCS(C)(=O)=O: 54.6

### C14H14N2O2 (±1.2 kJ/mol)

C=C(CO/C=C/NC(C)=O)c1ccc(C#N)cc1: 23.3
C=C(CO/C=C\NC(C)=O)c1ccc(C#N)cc1: 0.0

### C11H21BO3 (±1 kJ/mol)

OB(O)CO[C@H]1CCC[C@H]2CCC[C@H]2C1: 0.0
OB(O)CO[C@H]1CCC[C@@H]2CCC[C@H]2C1: 4.8
OB(O)CO[C@H]1CCC[C@@H]2CCC[C@@H]2C1: 4.9
OB(O)CO[C@H]1CCC[C@H]2CCC[C@@H]2C1: 9.6

### C13H15NO (±1 kJ/mol)

Nc1ccc([C@H]2C=CCC[C@@H]2C=O)cc1: 0.0
Nc1ccc([C@H]2C=CCC[C@H]2C=O)cc1: 5.1